Computed bond dissociation enthalpies (gas phase, 298.15 K, some bonds left out, ±0.02 eV)

NC1CCCC1ON=O

bond: radicals formed | bond dissociation enthalpy (eV)
N-H: [NH]C1CCCC1ON=O + [H] | 4.370
C-H: NC1[CH]CCC1ON=O + [H] | 4.222
C-H: NC1CC[CH]C1ON=O + [H] | 4.220
C-H: NC1C[CH]CC1ON=O + [H] | 4.200
C-H: N[C]1CCCC1ON=O + [H] | 3.840
C-N: [NH2] + O=NOC1[CH]CCC1 | 3.665
C-O: NC1[CH]CCC1 + [O]N=O | 2.601
N-O: NC1CCCC1[O] + [N]=O | 1.734

C=CC=CC=N

C-C: [CH]=C + [CH]=CC=N | 5.091
C-H: [CH]=CC=CC=N + [H] | 4.852
C-H: C=CC=[C]C=N + [H] | 4.677
C-C: [CH]=CC=C + [CH]=N | 4.553
C-H: C=C[C]=CC=N + [H] | 4.507
C-H: C=[C]C=CC=N + [H] | 4.276
C-H: C=CC=C[C]=N + [H] | 4.196
N-H: C=CC=CC=[N] + [H] | 3.958

O=C(O)c1nc(F)cs1

C-F: O=C(O)c1n[c]cs1 + [F] | 5.518
C-H: O=C(O)c1nc(F)[c]s1 + [H] | 5.249
O-H: [O]C(=O)c1nc(F)cs1 + [H] | 4.889
C-O: O=[C]c1nc(F)cs1 + [OH] | 4.775
C-C: O=[C]O + Fc1cs[c]n1 | 4.540

NCSC(=O)CBr

N-H: [NH]CSC(=O)CBr + [H] | 4.467
C-H: N[CH]SC(=O)CBr + [H] | 3.957
C-H: NCSC(=O)[CH]Br + [H] | 3.956
C-N: [NH2] + [CH2]SC(=O)CBr | 3.595
C-C: NCS[C]=O + [CH2]Br | 3.432
C-S: NC[S] + O=[C]CBr | 3.256
C-S: [CH2]N + O=C([S])CBr | 3.095
C-Br: [CH2]C(=O)SCN + [Br] | 2.683

CC#C[Si](C)(C)C

C-Si: [C]#CC + C[Si](C)C | 5.792
C-C: [CH3] + [C]#C[Si](C)(C)C | 5.377
C-H: [CH2][Si](C)(C)C#CC + [H] | 4.414
C-Si: CC#C[Si](C)C + [CH3] | 3.995
C-H: [CH2]C#C[Si](C)(C)C + [H] | 3.916

O=C(O)C1NCC1Cl

O-H: [O]C(=O)C1NCC1Cl + [H] | 4.801
C-O: O=[C]C1NCC1Cl + [OH] | 4.762
C-H: O=C(O)C1NC[C]1Cl + [H] | 4.276
N-H: O=C(O)C1[N]CC1Cl + [H] | 4.181
C-H: O=C(O)C1N[CH]C1Cl + [H] | 4.090
C-C: O=[C]O + ClC1[CH]NC1 | 3.717
C-Cl: O=C(O)C1[CH]CN1 + [Cl] | 3.677
C-H: O=C(O)[C]1NCC1Cl + [H] | 3.637

O=CCC=NCC=O

C-H: O=CC[C]=NCC=O + [H] | 4.240
C-H: O=[C]CN=CCC=O + [H] | 3.896
C-H: O=[C]CC=NCC=O + [H] | 3.884
C-H: O=C[CH]C=NCC=O + [H] | 3.666
C-C: [CH2]C=O + [CH]=NCC=O | 3.603
C-H: O=C[CH]N=CCC=O + [H] | 3.602
C-C: [CH]=O + [CH2]C=NCC=O | 3.091
C-C: [CH2]N=CCC=O + [CH]=O | 3.063
C-N: [N]=CCC=O + [CH2]C=O | 2.925